Distorted molecules: calculated positions (Å) and forces (kcal/mol/Å, ±0.2); atoms in the order of the SMILES, hydrogens last

## O=C1OC[C@@H](c2ccccc2)[C@H]1F

Energy above the relaxed shape: 12.7 kcal/mol

{"atoms": ["O", "C", "O", "C", "C", "C", "C", "C", "C", "C", "C", "C", "F", "H", "H", "H", "H", "H", "H", "H", "H", "H"],
 "positions": [[0.919, 3.357, -2.725], [0.464, 2.383, -2.208], [-0.663, 1.763, -2.685], [-1.008, 0.681, -1.816], [-0.338, 0.927, -0.49], [-0.157, -0.189, 0.474], [0.487, -1.359, 0.018], [0.633, -2.492, 0.919], [0.144, -2.375, 2.225], [-0.542, -1.196, 2.655], [-0.674, -0.142, 1.738], [0.942, 1.698, -0.919], [1.904, 0.806, -1.318], [-0.63, -0.269, -2.277], [-2.071, 0.557, -1.729], [-0.939, 1.741, 0.02], [0.912, -1.461, -0.934], [1.097, -3.336, 0.612], [0.224, -3.185, 2.886], [-0.916, -1.165, 3.638], [-1.134, 0.774, 2.066], [1.376, 2.349, -0.236]],
 "forces": [[3.8, -4.6, -1.1], [-15.7, 13.3, 2.0], [9.4, 2.5, 14.1], [16.4, -44.6, -19.2], [4.0, 65.2, 24.7], [16.5, -35.1, -44.5], [-8.1, -36.6, 70.1], [-43.4, 107.5, 8.5], [-19.3, 40.0, -19.3], [32.0, -24.6, -52.8], [-4.8, -2.6, 42.3], [-38.3, -40.0, -37.6], [14.5, -10.4, -2.9], [-4.4, 17.0, 7.5], [-11.1, 9.2, -2.0], [10.0, -17.9, -9.2], [7.7, 3.7, -28.2], [32.1, -57.1, -22.2], [4.1, -22.1, 18.9], [-10.3, 6.4, 21.1], [-6.5, 3.7, 1.3], [11.3, 27.1, 28.5]]}

## C=C(N)CO/C=C\c1ccc(C(F)(F)F)cc1

Energy above the relaxed shape: 56.5 kcal/mol

{"atoms": ["C", "C", "N", "C", "O", "C", "C", "C", "C", "C", "C", "C", "F", "F", "F", "C", "C", "H", "H", "H", "H", "H", "H", "H", "H", "H", "H", "H", "H"],
 "positions": [[2.318, -3.787, 2.027], [1.898, -2.516, 2.023], [2.721, -1.488, 1.802], [0.523, -2.184, 2.4], [-0.069, -1.375, 1.432], [-0.31, -1.96, 0.269], [-0.655, -1.218, -0.871], [-0.817, 0.227, -1.03], [-0.798, 1.149, -0.105], [-0.886, 2.559, -0.265], [-1.324, 2.906, -1.513], [-1.399, 4.431, -1.846], [-2.162, 4.968, -0.815], [-2.105, 4.663, -2.953], [-0.263, 5.043, -1.754], [-1.331, 2.082, -2.542], [-1.195, 0.685, -2.305], [1.676, -4.645, 2.344], [3.402, -4.145, 1.873], [3.656, -1.685, 1.247], [2.285, -0.642, 1.328], [0.571, -1.63, 3.285], [-0.057, -3.036, 2.506], [-0.193, -2.99, 0.2], [-0.895, -1.878, -1.668], [-0.594, 0.762, 1.026], [-0.98, 3.193, 0.593], [-1.541, 2.406, -3.649], [-1.205, -0.066, -3.214]],
 "forces": [[25.9, -57.3, 9.2], [10.7, -63.0, -0.9], [74.3, 84.2, -70.3], [18.0, 8.5, -17.4], [-8.8, 33.6, 6.0], [-21.3, 77.0, -70.2], [15.9, -34.4, 70.9], [-28.8, -68.9, -94.0], [42.4, 62.2, 185.5], [-34.8, -64.0, 6.4], [36.2, 122.0, 2.7], [-70.5, -48.1, 67.2], [6.1, 3.2, -15.1], [24.9, 9.8, -3.5], [24.1, 15.3, -25.5], [-25.3, -91.7, -108.6], [19.7, -6.6, -61.9], [7.3, 26.5, -8.7], [-39.9, 25.4, 1.2], [-63.6, 4.3, 40.7], [12.8, -36.6, 23.1], [-7.4, 21.5, 32.1], [-22.0, -41.4, 11.9], [2.7, -40.3, 0.0], [-2.4, -1.0, -20.8], [-10.5, 25.2, -64.9], [8.7, 6.8, 2.5], [8.1, -10.1, 57.4], [-2.7, 38.0, 45.3]]}

## O=C(CCCO)OC(=O)Cc1cccs1

Energy above the relaxed shape: 6.4 kcal/mol

{"atoms": ["O", "C", "C", "C", "C", "O", "O", "C", "O", "C", "C", "C", "C", "C", "S", "H", "H", "H", "H", "H", "H", "H", "H", "H", "H", "H", "H"],
 "positions": [[-0.294, -2.198, 1.232], [0.328, -1.19, 1.443], [1.8, -1.051, 1.263], [2.326, 0.417, 1.014], [1.795, 0.981, -0.323], [2.175, 0.133, -1.343], [-0.22, -0.039, 1.922], [-1.591, 0.054, 2.055], [-2.074, 0.598, 3.017], [-2.447, -0.364, 0.881], [-1.928, 0.084, -0.471], [-1.301, -0.666, -1.428], [-0.911, 0.079, -2.584], [-1.252, 1.424, -2.458], [-2.007, 1.735, -0.94], [2.127, -1.739, 0.476], [2.264, -1.429, 2.208], [3.407, 0.34, 0.951], [2.061, 1.035, 1.833], [0.693, 1.013, -0.235], [2.192, 1.982, -0.449], [1.607, 0.231, -2.063], [-2.534, -1.468, 0.875], [-3.473, 0.036, 1.062], [-1.155, -1.713, -1.309], [-0.478, -0.358, -3.447], [-1.099, 2.221, -3.167]],
 "forces": [[-0.9, 6.9, 4.6], [3.8, -13.1, -10.4], [28.0, 17.3, 11.2], [-6.9, -42.2, -31.8], [-18.1, -0.7, 43.6], [41.7, -22.7, 15.9], [-6.5, 0.6, 9.5], [-29.3, 21.5, 12.2], [21.2, -13.7, -14.3], [-17.5, -10.9, -14.0], [2.9, -0.7, 10.2], [-2.7, 9.9, -6.6], [-20.9, 29.0, 25.4], [6.7, -24.7, 4.8], [0.5, 0.7, -9.3], [-4.9, 6.3, 3.0], [-8.3, 5.9, -13.4], [4.2, 2.3, 1.2], [-6.1, 15.4, 15.2], [8.9, 6.7, -4.3], [-0.3, 7.8, -3.4], [-30.5, 6.8, -35.7], [3.5, 13.7, 0.0], [20.6, -4.4, -0.3], [3.2, -12.8, 0.7], [7.9, -4.8, -14.2], [-0.3, -0.1, 0.5]]}

## COS(=O)(=O)OCCC#N

Energy above the relaxed shape: 6.9 kcal/mol

{"atoms": ["C", "O", "S", "O", "O", "O", "C", "C", "C", "N", "H", "H", "H", "H", "H", "H", "H"],
 "positions": [[-0.386, -2.105, -0.885], [0.456, -1.83, 0.259], [-0.23, -1.101, 1.482], [-1.49, -1.66, 1.676], [0.771, -1.004, 2.454], [-0.543, 0.305, 0.866], [0.644, 1.224, 0.685], [0.223, 2.249, -0.374], [-0.097, 1.594, -1.634], [-0.27, 1.096, -2.656], [0.229, -2.604, -1.611], [-1.202, -2.828, -0.543], [-0.843, -1.24, -1.314], [1.483, 0.573, 0.364], [0.865, 1.636, 1.626], [1.075, 2.986, -0.45], [-0.635, 2.77, 0.023]],
 "forces": [[-31.3, -45.9, 24.8], [2.7, 9.4, -1.4], [10.2, -0.2, -45.1], [-29.7, -15.5, 16.7], [13.2, 2.7, 18.4], [24.9, 33.5, -1.9], [-18.0, -49.4, -33.9], [26.4, 1.1, 26.1], [10.7, 15.0, 8.9], [-5.2, -9.0, -12.4], [8.4, -0.8, -2.3], [24.6, 23.6, -12.4], [-1.3, 17.4, -0.6], [-10.3, 13.6, 0.8], [3.7, 16.4, 24.9], [-22.2, -17.6, -7.6], [-6.9, 5.6, -3.1]]}